**Bond lengths and angles, computed (isolated molecules, atoms numbered as in the SMILES, hydrogens last)**

C=C/C=C/C(=C)NC(C)=O:

bond: length (Å)
C1=C2: 1.339
C2-C3: 1.450
C3=C4: 1.345
C4-C5: 1.459
C5=C6: 1.344
C5-N7: 1.403
N7-C8: 1.372
C8-C9: 1.511
C8=O10: 1.213

angle: value (degrees)
C1-C2-C3: 123.6
C2-C3-C4: 123.1
C3-C4-C5: 127.1
C4-C5-C6: 120.1
C4-C5-N7: 115.4
C6-C5-N7: 124.4
C5-N7-C8: 127.9
N7-C8-C9: 113.7
N7-C8-O10: 123.8
C9-C8-O10: 122.5

CC(=O)O/C(=C/CCl)C1CC1:

bond: length (Å)
C1-C2: 1.498
C2=O3: 1.200
C2-O4: 1.357
O4-C5: 1.402
C5=C6: 1.332
C6-C7: 1.483
C7-Cl8: 1.803
C5-C9: 1.481
C9-C10: 1.506
C10-C11: 1.500
C11-C9: 1.506

angle: value (degrees)
C1-C2-O3: 126.1
C1-C2-O4: 110.5
O3-C2-O4: 123.4
C2-O4-C5: 116.4
O4-C5-C6: 116.2
O4-C5-C9: 115.9
C6-C5-C9: 127.7
C5-C6-C7: 123.5
C6-C7-Cl8: 110.8
C5-C9-C10: 119.7
C5-C9-C11: 117.8
C10-C9-C11: 59.7
C9-C10-C11: 60.1
C10-C11-C9: 60.1